**Conformers (calculated, gas phase, atoms numbered as in the SMILES, hydrogens last, ±0.4 kJ/mol)**

**C#C[C@H](O)/C=C/C(=C)C**

conformer: shape | relative energy (kJ/mol)
1: C2-C3-O4-H12 -62°; C2-C3-C5-C6 1°; C5-C6-C7-C8 180° | 0.0
2: C2-C3-O4-H12 -52°; C2-C3-C5-C6 131°; C5-C6-C7-C8 180° | 2.7
3: C2-C3-O4-H12 39°; C2-C3-C5-C6 -117°; C5-C6-C7-C8 -179° | 3.3
4: C2-C3-O4-H12 52°; C2-C3-C5-C6 -9°; C5-C6-C7-C8 179° | 3.8
5: C2-C3-O4-H12 178°; C2-C3-C5-C6 111°; C5-C6-C7-C8 178° | 9.1

**C#C[C@H](O)/C=C\C(=C)C**

1: C2-C3-O4-H12 44°; C2-C3-C5-C6 -102°; C5-C6-C7-C8 44° | 0.0
2: C2-C3-O4-H12 -54°; C2-C3-C5-C6 -143°; C5-C6-C7-C8 -44° | 1.1
3: C2-C3-O4-H12 -179°; C2-C3-C5-C6 -107°; C5-C6-C7-C8 44° | 2.9
4: C2-C3-O4-H12 46°; C2-C3-C5-C6 -89°; C5-C6-C7-C8 177° | 3.8
5: C2-C3-O4-H12 -69°; C2-C3-C5-C6 98°; C5-C6-C7-C8 -56° | 5.3

**C#C[C@H](O)/C=C\C(=O)O**

1: C2-C3-O4-H12 164°; C2-C3-C5-C6 -167°; C5-C6-C7-O8 -14°; C6-C7-O9-H15 179°; hydrogen bond O4-H···O8 2.01 Å | 0.0
2: C2-C3-O4-H12 -63°; C2-C3-C5-C6 85°; C5-C6-C7-O8 1°; C6-C7-O9-H15 179°; hydrogen bond O4-H···O8 1.81 Å | 1.8
3: C2-C3-O4-H12 52°; C2-C3-C5-C6 -89°; C5-C6-C7-O8 4°; C6-C7-O9-H15 -180° | 4.6
4: C2-C3-O4-H12 49°; C2-C3-C5-C6 -88°; C5-C6-C7-O8 -179°; C6-C7-O9-H15 179° | 11.0

**C#C[C@H](O)/C=C/[C@H]1CO1**

1: C2-C3-O4-H12 -62°; C2-C3-C5-C6 0°; C5-C6-C7-C8 -70° | 0.0
2: C2-C3-O4-H12 -48°; C2-C3-C5-C6 130°; C5-C6-C7-C8 -71° | 1.8
3: C2-C3-O4-H12 55°; C2-C3-C5-C6 -5°; C5-C6-C7-C8 -69° | 2.8
4: C2-C3-O4-H12 -171°; C2-C3-C5-C6 -123°; C5-C6-C7-C8 -67° | 5.5

**C#C[C@H](O)/C=C\[C@H]1CO1**

1: C2-C3-O4-H12 -60°; C2-C3-C5-C6 78°; C5-C6-C7-C8 -66°; hydrogen bond O4-H···O9 1.83 Å | 0.0
2: C2-C3-O4-H12 167°; C2-C3-C5-C6 -154°; C5-C6-C7-C8 -99°; hydrogen bond O4-H···O9 2.09 Å | 0.5
3: C2-C3-O4-H12 48°; C2-C3-C5-C6 -118°; C5-C6-C7-C8 -83° | 5.7
4: C2-C3-O4-H12 45°; C2-C3-C5-C6 -109°; C5-C6-C7-C8 83° | 9.4
5: C2-C3-O4-H12 -174°; C2-C3-C5-C6 -116°; C5-C6-C7-C8 85° | 12.5

**C#C[C@H](O)/C=C/COC**

1: C2-C3-O4-H12 -67°; C2-C3-C5-C6 2°; C5-C6-C7-O8 0°; C6-C7-O8-C9 -180° | 0.0
2: C2-C3-O4-H12 -60°; C2-C3-C5-C6 0°; C5-C6-C7-O8 -124°; C6-C7-O8-C9 70° | 1.8
3: C2-C3-O4-H12 -64°; C2-C3-C5-C6 2°; C5-C6-C7-O8 -125°; C6-C7-O8-C9 -176° | 2.0
4: C2-C3-O4-H12 44°; C2-C3-C5-C6 120°; C5-C6-C7-O8 -1°; C6-C7-O8-C9 179° | 3.3
5: C2-C3-O4-H12 55°; C2-C3-C5-C6 -4°; C5-C6-C7-O8 2°; C6-C7-O8-C9 -179° | 4.2